**Isomers, calculated (isolated molecules, 298.15 K)**

C6H13NO3S (±0.2 kcal/mol)

isomer: ΔH relative to the lowest isomer listed (kcal/mol)
CN(C)CO/C=C\S(C)(=O)=O: 2.3
CN(C)CO/C=C/S(C)(=O)=O: 0.0

C7H11NO3 (±0.2 kcal/mol)

C=C(O)CO/C=C/NC(C)=O: 3.2
C=C(O)CO/C=C\NC(C)=O: 0.0

C7H13NO3S (±0.2 kcal/mol)

CN(C)/C=C\[C@@H](C=O)S(C)(=O)=O: 3.8
CN(C)/C=C/[C@@H](C=O)S(C)(=O)=O: 0.0

C11H10N2S (±0.6 kcal/mol)

Sc1ccc(Cc2ccccc2)nn1: 26.3
Sc1nccc(Cc2ccccc2)n1: 2.8
CSc1ccnc(-c2ccccc2)n1: 0.0